## Reaction enthalpies from bond strengths (computed, isolated molecules, 298.15 K, bond dissociation enthalpies in kJ/mol, from a machine-learned potential, ±2 kJ/mol)

COCP(C)C1CO1 + ClCl (chlorine) -> COC(Cl)P(C)C1CO1 + Cl (hydrogen chloride); broken C-H in COCP(C)C1CO1 382.3, Cl-Cl in ClCl (chlorine) 242.0; formed C-Cl in COC(Cl)P(C)C1CO1 330.9, H-Cl in Cl (hydrogen chloride) 431.1; ΔH 624.3 - 762.0 = -137.7 kJ/mol